Bond lengths and angles (computed, isolated molecules, atoms numbered as in the SMILES, hydrogens last)

C#C[C@H](N)[C@H](OC)C(=O)N[C@H]1C[C@H](NN)O[C@@H](N)[C@@H]1C(C)C

bond	length (Å)
C1#C2	1.206
C2-C3	1.468
C3-N4	1.471
C3-C5	1.541
C5-O6	1.394
O6-C7	1.417
C5-C8	1.546
C8=O9	1.220
C8-N10	1.350
N10-C11	1.450
C11-C12	1.527
C12-C13	1.515
C13-N14	1.439
N14-N15	1.425
C13-O16	1.432
O16-C17	1.432
C17-N18	1.433
C17-C19	1.535
C19-C20	1.546
C20-C21	1.527
C20-C22	1.527
C19-C11	1.531

angle	value (degrees)
C1-C2-C3	175.4
C2-C3-N4	111.7
C2-C3-C5	110.2
N4-C3-C5	110.2
C3-C5-O6	106.6
C3-C5-C8	114.6
O6-C5-C8	110.2
C5-O6-C7	114.1
C5-C8-O9	120.3
C5-C8-N10	116.3
O9-C8-N10	123.4
C8-N10-C11	121.3
N10-C11-C12	109.7
N10-C11-C19	111.5

CC[C@H]1CCC[C@@H](C(C)(C)C)O1

bond	length (Å)
C1-C2	1.521
C2-C3	1.514
C3-C4	1.519
C4-C5	1.523
C5-C6	1.526
C6-C7	1.523
C7-C8	1.535
C8-C9	1.527
C8-C10	1.529
C8-C11	1.528
C7-O12	1.422
O12-C3	1.421

angle	value (degrees)
C1-C2-C3	112.9
C2-C3-C4	113.2
C2-C3-O12	107.2
C4-C3-O12	110.3
C3-C4-C5	110.2
C4-C5-C6	110.2
C5-C6-C7	110.0
C6-C7-C8	115.9
C6-C7-O12	109.8
C8-C7-O12	107.4
C7-C8-C9	111.4
C7-C8-C10	108.4
C7-C8-C11	109.6
C9-C8-C10	109.1

CS[C@]1(Cl)C[C@H](CN)CO[C@H]1O

bond	length (Å)
C1-S2	1.800
S2-C3	1.802
C3-Cl4	1.805
C3-C5	1.528
C5-C6	1.523
C6-C7	1.528
C7-N8	1.456
C6-C9	1.518
C9-O10	1.419
O10-C11	1.404
C11-O12	1.379
C11-C3	1.544

angle	value (degrees)
C1-S2-C3	104.4
S2-C3-Cl4	111.4
S2-C3-C5	105.8
S2-C3-C11	113.2
Cl4-C3-C5	109.1
Cl4-C3-C11	107.7
C5-C3-C11	109.7
C3-C5-C6	112.7
C5-C6-C7	110.1
C5-C6-C9	108.6
C7-C6-C9	111.8
C6-C7-N8	116.7
C6-C9-O10	111.6
C9-O10-C11	112.8

CS[C@]1(Cl)C[C@H](CN)CO[C@@H]1O

bond	length (Å)
C1-S2	1.802
S2-C3	1.806
C3-Cl4	1.799
C3-C5	1.525
C5-C6	1.525
C6-C7	1.521
C7-N8	1.461
C6-C9	1.518
C9-O10	1.425
O10-C11	1.387
C11-O12	1.404
C11-C3	1.549

angle	value (degrees)
C1-S2-C3	101.7
S2-C3-Cl4	110.3
S2-C3-C5	107.3
S2-C3-C11	112.2
Cl4-C3-C5	109.5
Cl4-C3-C11	106.8
C5-C3-C11	110.6
C3-C5-C6	111.4
C5-C6-C7	111.4
C5-C6-C9	109.3
C7-C6-C9	110.4
C6-C7-N8	110.6
C6-C9-O10	111.5
C9-O10-C11	113.9

CS[C@]1(Cl)C[C@@H](CN)CO[C@H]1O

bond	length (Å)
C1-S2	1.799
S2-C3	1.796
C3-Cl4	1.822
C3-C5	1.523
C5-C6	1.529
C6-C7	1.521
C7-N8	1.461
C6-C9	1.520
C9-O10	1.431
O10-C11	1.383
C11-O12	1.406
C11-C3	1.547

angle	value (degrees)
C1-S2-C3	102.4
S2-C3-Cl4	109.7
S2-C3-C5	108.2
S2-C3-C11	113.5
Cl4-C3-C5	108.8
Cl4-C3-C11	106.8
C5-C3-C11	109.8
C3-C5-C6	110.8
C5-C6-C7	110.1
C5-C6-C9	109.6
C7-C6-C9	111.1
C6-C7-N8	110.5
C6-C9-O10	111.5
C9-O10-C11	113.7

CS[C@]1(Cl)C[C@@H](CN)CO[C@@H]1O

bond	length (Å)
C1-S2	1.798
S2-C3	1.818
C3-Cl4	1.795
C3-C5	1.525
C5-C6	1.526
C6-C7	1.521
C7-N8	1.462
C6-C9	1.520
C9-O10	1.420
O10-C11	1.409
C11-O12	1.373
C11-C3	1.543

angle	value (degrees)
C1-S2-C3	101.6
S2-C3-Cl4	111.5
S2-C3-C5	113.1
S2-C3-C11	106.9
Cl4-C3-C5	108.3
Cl4-C3-C11	107.5
C5-C3-C11	109.3
C3-C5-C6	111.4
C5-C6-C7	111.4
C5-C6-C9	108.9
C7-C6-C9	110.5
C6-C7-N8	111.1
C6-C9-O10	111.9
C9-O10-C11	111.9